Computed isomers (gas phase, 298.15 K, from a machine-learned potential, ±0.2 kcal/mol)

**C14H26N2**

isomer: enthalpy above the lowest of these (kcal/mol)
- CN(C)[C@@H]1CC[C@@]2(N)C[C@@H]3CCC[C@@H]3[C@H]2C1: 0.0
- CN(C)[C@@H]1CC[C@]2(N)C[C@@H]3CCC[C@@H]3[C@@H]2C1: 3.4
- CN(C)[C@@H]1CC[C@@]2(N)C[C@H]3CCC[C@H]3[C@H]2C1: 6.0
- CN(C)[C@@H]1CC[C@@]2(N)C[C@@H]3CCC[C@H]3[C@@H]2C1: 13.7

**C6H6BrNO4**

- COC(=O)[C@@H]1C(=O)NC(=O)[C@H]1Br: 0.0
- COC(=O)[C@@H]1C(=O)NC(=O)[C@@H]1Br: 2.6